Reaction enthalpies from bond strengths, computed (isolated molecules, 298.15 K, bond dissociation enthalpies in kcal/mol, machine-learned potential, ±0.6 kcal/mol):

C=CCOc1cccc(C(C)(C)C)c1 + N -> C=CCN + CC(C)(C)c1cccc(O)c1; broken C-O in C=CCOc1cccc(C(C)(C)C)c1 51.0, N-H in N 107.2; formed C-N in C=CCN 71.0, O-H in CC(C)(C)c1cccc(O)c1 86.9; ΔH 158.2 - 157.9 = 0.3 kcal/mol